Conformers of ON[C@]12CCCS[C@@H]1CCC[C@H]1OCN[C@@H]12, calculated (gas phase, atoms numbered as in the SMILES, hydrogens last, machine-learned potential, ±0.1 kcal/mol)

conformer: shape | energy above the lowest (kcal/mol)
1: H17-O1-N2-C3 -135°; O1-N2-C3-C4 -50°; N2 on C3 axial; C16 on C3 equatorial; C9 on C8 equatorial | 0.00
2: H17-O1-N2-C3 127°; O1-N2-C3-C4 -72°; N2 on C3 axial; C16 on C3 equatorial; C9 on C8 equatorial; hydrogen bond N15-H···O1 2.10 Å | 1.00
3: H17-O1-N2-C3 -129°; O1-N2-C3-C4 -160°; N2 on C3 axial; C16 on C3 equatorial; C9 on C8 equatorial; hydrogen bond N15-H···O1 2.28 Å | 2.25
4: H17-O1-N2-C3 125°; O1-N2-C3-C4 -72°; N2 on C3 axial; C16 on C3 equatorial; C9 on C8 equatorial; hydrogen bond N15-H···O1 2.24 Å | 3.69
5: H17-O1-N2-C3 47°; O1-N2-C3-C4 56°; N2 on C3 axial; C16 on C3 equatorial; C9 on C8 equatorial | 5.02